**Conformers of CC(=O)OCC(=O)COC(C)=O, computed (gas phase, atoms numbered as in the SMILES, hydrogens last, machine-learned potential, ±0.1 kcal/mol)**

conformer: shape | energy above the lowest (kcal/mol)
- 1: C1-C2-O4-C5 174°; C2-O4-C5-C6 -68°; O4-C5-C6-O7 -18°; C5-C6-C8-O9 160°; C6-C8-O9-C10 -67° | 0.00
- 2: C1-C2-O4-C5 176°; C2-O4-C5-C6 74°; O4-C5-C6-O7 -169°; C5-C6-C8-O9 166°; C6-C8-O9-C10 -69° | 0.64
- 3: C1-C2-O4-C5 173°; C2-O4-C5-C6 -70°; O4-C5-C6-O7 -9°; C5-C6-C8-O9 14°; C6-C8-O9-C10 74° | 0.65
- 4: C1-C2-O4-C5 -172°; C2-O4-C5-C6 77°; O4-C5-C6-O7 -4°; C5-C6-C8-O9 -176°; C6-C8-O9-C10 -78° | 1.65